**Enthalpies of isomers, computed (gas phase, 298.15 K)**

**C9H15N (±0.8 kJ/mol)**

isomer,ΔH relative to the lowest isomer listed (kJ/mol)
C1CC([C@H]2C[N@]2C2CC2)C1,0
C1CC([C@H]2C[N@@]2C2CC2)C1,12

**C3H5ClFNO2 (±1.5 kJ/mol)**

isomer,ΔH relative to the lowest isomer listed (kJ/mol)
O=C(NCCl)OCF,0
O=C(NCF)OCCl,18
N[C@H](Cl)C(=O)OCF,34
N[C@H](F)C(=O)OCCl,41
O=[N+]([O-])C[C@H](F)CCl,311
O=[N+]([O-])C[C@H](Cl)CF,315

**C13H19N3O (±1.1 kJ/mol)**

isomer,ΔH relative to the lowest isomer listed (kJ/mol)
c1cc(O[C@H]2CCN[C@@H]3CCNC[C@H]32)ccn1,0
c1cc(O[C@H]2CCN[C@H]3CCNC[C@H]32)ccn1,11
c1cc(O[C@H]2CCN[C@@H]3CCNC[C@@H]32)ccn1,23
c1cc(O[C@H]2CCN[C@H]3CCNC[C@@H]32)ccn1,23

**C9H18ClN3O6S2 (±1.3 kJ/mol)**

isomer,ΔH relative to the lowest isomer listed (kJ/mol)
CC[C@]1(Cl)CN[C@H]2[C@H](S(N)(=O)=O)O[C@H](NO)[C@]21S(C)(=O)=O,0
CC[C@]1(Cl)CN[C@H]2[C@H](S(N)(=O)=O)O[C@@H](NO)[C@]21S(C)(=O)=O,1
CC[C@]1(Cl)CN[C@H]2[C@@H](S(N)(=O)=O)O[C@H](NO)[C@]21S(C)(=O)=O,2
CC[C@]1(Cl)CN[C@H]2[C@H](S(N)(=O)=O)O[C@@H](NO)[C@@]21S(C)(=O)=O,79

**C6H14ClNSi (±0.8 kJ/mol)**

isomer,ΔH relative to the lowest isomer listed (kJ/mol)
C[Si](C)(C)/C=N/CCCl,0
C[Si](C)(C)/C=N\CCCl,14

**C4H6FNO2 (±1.5 kJ/mol)**

isomer,ΔH relative to the lowest isomer listed (kJ/mol)
O=C(O)[C@H]1N[C@@H]1CF,0
NC(=O)[C@H]1O[C@@H]1CF,18
O=N[C@H](F)C[C@@H]1CO1,293

**C17H19N3OS (±4 kJ/mol)**

isomer,ΔH relative to the lowest isomer listed (kJ/mol)
c1cnc2c(N[C@H]3CO[C@H]4CN[C@H]5CCS[C@]534)cccc2c1,0
Cc1cc(CSc2cnnc3oncc23)ccc1C(C)(C)C,164

**C11H11FO2 (±1 kJ/mol)**

isomer,ΔH relative to the lowest isomer listed (kJ/mol)
CC(=O)/C=C/[C@H](O)c1ccc(F)cc1,0
CC(=O)/C=C\[C@H](O)c1ccc(F)cc1,1